Vibrations of N#C[C@@](O)(CS)C1CCC1, C7H11NOS, computed (gas phase, harmonic)

Harmonic vibrations (cm^-1): 69, 94, 113, 120, 164, 203, 265, 292, 300, 337, 420, 467, 494, 540, 606, 675, 714, 754, 792, 818, 863, 916, 941, 955, 970, 1003, 1046, 1072, 1124, 1143, 1194, 1214, 1245, 1262, 1264, 1267, 1287, 1287, 1294, 1359, 1420, 1460, 1484, 1492, 1520, 2278, 2690, 3066, 3071, 3074, 3074, 3082, 3125, 3136, 3137, 3148, 3729
Zero-point energy: 107.1 kcal/mol
Entropy at 298.15 K (vibrations below 60 cm^-1 counted as 60): 425.6 J/(mol K)
Rotational constants (GHz): 1.952, 0.755, 0.623